Computed conformers (gas phase, atoms numbered as in the SMILES, hydrogens last, ±0.4 kJ/mol):

C=C[C@H](NC1CCCCCCC1)n1cncn1

| conformer | shape | ΔE (kJ/mol) |
| --- | --- | --- |
| 1 | C1-C2-C3-N4 127°; C2-C3-N4-C5 -179°; C3-N4-C5-C6 -62°; C2-C3-N13-C14 -106° | 0.00 |
| 2 | C1-C2-C3-N4 -19°; C2-C3-N4-C5 178°; C3-N4-C5-C6 -79°; C2-C3-N13-C14 -120° | 2.78 |
| 3 | C1-C2-C3-N4 -126°; C2-C3-N4-C5 165°; C3-N4-C5-C6 168°; C2-C3-N13-C14 80° | 7.24 |
| 4 | C1-C2-C3-N4 -133°; C2-C3-N4-C5 -67°; C3-N4-C5-C6 121°; C2-C3-N13-C14 17° | 13.52 |
| 5 | C1-C2-C3-N4 -124°; C2-C3-N4-C5 80°; C3-N4-C5-C6 -152°; C2-C3-N13-C14 -5° | 15.07 |

O=[N+]([O-])/C=C/[C@H]1C[C@H]1c1ccco1

| conformer | shape | ΔE (kJ/mol) |
| --- | --- | --- |
| 1 | O1-N2-C4-C5 1°; C4-C5-C6-C7 143°; C7-C8-C9-C10 -21° | 0.00 |
| 2 | O1-N2-C4-C5 0°; C4-C5-C6-C7 148°; C7-C8-C9-C10 -165° | 0.39 |
| 3 | O1-N2-C4-C5 0°; C4-C5-C6-C7 -6°; C7-C8-C9-C10 -25° | 5.17 |
| 4 | O1-N2-C4-C5 -180°; C4-C5-C6-C7 -2°; C7-C8-C9-C10 -21° | 5.24 |
| 5 | O1-N2-C4-C5 179°; C4-C5-C6-C7 -2°; C7-C8-C9-C10 174° | 7.15 |

O=[N+]([O-])/C=C/[C@H]1C[C@@H]1c1ccco1

| conformer | shape | ΔE (kJ/mol) |
| --- | --- | --- |
| 1 | O1-N2-C4-C5 1°; C4-C5-C6-C7 8°; C7-C8-C9-C10 149° | 0.00 |
| 2 | O1-N2-C4-C5 180°; C4-C5-C6-C7 -81°; C7-C8-C9-C10 145° | 2.69 |
| 3 | O1-N2-C4-C5 0°; C4-C5-C6-C7 0°; C7-C8-C9-C10 17° | 2.91 |
| 4 | O1-N2-C4-C5 179°; C4-C5-C6-C7 -82°; C7-C8-C9-C10 18° | 4.69 |

O=CC[C@H](Cl)CCCO

| conformer | shape | ΔE (kJ/mol) |
| --- | --- | --- |
| 1 | O1-C2-C3-C4 5°; C2-C3-C4-Cl5 -166°; C3-C4-C6-C7 -174°; C4-C6-C7-C8 180°; C6-C7-C8-O9 61° | 0.00 |
| 2 | O1-C2-C3-C4 5°; C2-C3-C4-Cl5 -170°; C3-C4-C6-C7 40°; C4-C6-C7-C8 67°; C6-C7-C8-O9 -78° | 3.07 |
| 3 | O1-C2-C3-C4 -128°; C2-C3-C4-Cl5 -171°; C3-C4-C6-C7 -180°; C4-C6-C7-C8 51°; C6-C7-C8-O9 50° | 3.91 |
| 4 | O1-C2-C3-C4 -18°; C2-C3-C4-Cl5 -72°; C3-C4-C6-C7 -179°; C4-C6-C7-C8 172°; C6-C7-C8-O9 60° | 3.98 |
| 5 | O1-C2-C3-C4 -129°; C2-C3-C4-Cl5 -171°; C3-C4-C6-C7 -177°; C4-C6-C7-C8 175°; C6-C7-C8-O9 -62° | 4.65 |

C=C[C@H](S/C=C/c1ccc(OC)cc1)C1CCC1

| conformer | shape | ΔE (kJ/mol) |
| --- | --- | --- |
| 1 | C1-C2-C3-S4 -115°; C2-C3-S4-C5 65°; C3-S4-C5-C6 147°; C5-C6-C7-C8 174°; C9-C10-O11-C12 0° | 0.00 |
| 2 | C1-C2-C3-S4 -115°; C2-C3-S4-C5 62°; C3-S4-C5-C6 143°; C5-C6-C7-C8 -17°; C9-C10-O11-C12 0° | 0.67 |
| 3 | C1-C2-C3-S4 -117°; C2-C3-S4-C5 63°; C3-S4-C5-C6 -160°; C5-C6-C7-C8 -4°; C9-C10-O11-C12 180° | 2.66 |
| 4 | C1-C2-C3-S4 -118°; C2-C3-S4-C5 61°; C3-S4-C5-C6 -156°; C5-C6-C7-C8 0°; C9-C10-O11-C12 -1° | 3.50 |
| 5 | C1-C2-C3-S4 -116°; C2-C3-S4-C5 65°; C3-S4-C5-C6 157°; C5-C6-C7-C8 7°; C9-C10-O11-C12 -178° | 5.63 |

CN(C)CNc1cccc(C(C)(C)C)c1

| conformer | shape | ΔE (kJ/mol) |
| --- | --- | --- |
| 1 | C1-N2-C4-N5 173°; N2-C4-N5-C6 -84°; C4-N5-C6-C7 -155°; C9-C10-C11-C12 178° | 0.00 |
| 2 | C1-N2-C4-N5 176°; N2-C4-N5-C6 -60°; C4-N5-C6-C7 169°; C9-C10-C11-C12 -60° | 2.25 |
| 3 | C1-N2-C4-N5 -62°; N2-C4-N5-C6 -62°; C4-N5-C6-C7 -11°; C9-C10-C11-C12 -119° | 3.47 |
| 4 | C1-N2-C4-N5 167°; N2-C4-N5-C6 -174°; C4-N5-C6-C7 165°; C9-C10-C11-C12 -1° | 4.03 |
| 5 | C1-N2-C4-N5 69°; N2-C4-N5-C6 -89°; C4-N5-C6-C7 156°; C9-C10-C11-C12 1° | 4.64 |